Electron affinities of radicals (calculated, gas phase, 298.15 K, ±1.9 kJ/mol)

radical: anion, electron affinity (kJ/mol)
N#C[CH]C=CCS: N#C[CH-]C=CCS, 188
N#CCC=CC[S]: N#CCC=CC[S-], 238
[O]B(O)C(Cl)Cl: [O-]B(O)C(Cl)Cl, 360
C1CCC2[N]CC2C1: C1CCC2[N-]CC2C1, 71
O=C[C]1CCCC1O: O=C[C-]1CCCC1O, 192
[O]C1CCCC1C=O: O=CC1CCCC1[O-], 232
FC=C[S]: FC=C[S-], 213
CS[C](N)C(=O)OCN: CS[C-](N)C(=O)OCN, 144
[NH]c1cocc1C=O: [NH-]c1cocc1C=O, 161